## Tautomers, computed (isolated molecules, 298.15 K, machine-learned potential, ±0.5 kcal/mol)

tautomer A: tautomer B | ΔH (A to B) (kcal/mol) | ΔG (A to B) (kcal/mol) | B at equilibrium (%)
- O=C(CCO)SCc1cccs1: OCC=C(O)SCc1cccs1 | 18.4 | 18.5 | <1
- CSCC(=O)C=CCF: CSC=C(O)C=CCF | 4.5 | 4.7 | <1
- COC(=O)COC(=O)C(C)O: C=C(O)C(O)OCC(=O)OC | 24.3 | 25.1 | <1
- COC(=O)COC(=O)C(C)O: COC(O)=COC(O)C(C)=O | 39.7 | 39.4 | <1
- COC(=O)COC(=O)C(C)O: C=C(O)C(O)OC=C(O)OC | 51.6 | 51.9 | <1
- COC(=O)COC(=O)C(C)O: COC(=O)COC(O)=C(C)O | 24.2 | 24.5 | <1
- NCSC(=O)Cc1ccncc1: NCSC(=O)C=C1C=CNC=C1 | 10.3 | 10.4 | <1
- NCSC(=O)Cc1ccncc1: NCSC(O)=Cc1ccncc1 | 12.6 | 13.2 | <1
- CC(C)N1CC(S(C)(=O)=O)CC1=O: CC(C)N1CC(S(C)(=O)=O)C=C1O | 24.6 | 24.3 | <1
- CC(CC=O)c1ccncc1: CC(C=CO)c1ccncc1 | 8.3 | 8.4 | <1